Bond lengths and angles of C=C(/C=C\c1ccc([N+](=O)[O-])cc1)CC(C)=O (computed, isolated molecules, atoms numbered as in the SMILES, hydrogens last):

bond     length (Å)
C1=C2    1.342
C2-C3    1.465
C3=C4    1.343
C4-C5    1.478
C5:C6    1.398
C6:C7    1.389
C7:C8    1.386
C8-N9    1.468
N9=O10   1.223
N9-O11   1.222
C8:C12   1.387
C12:C13  1.387
C2-C14   1.501
C14-C15  1.521
C15-C16  1.506
C15=O17  1.209
C13:C5   1.399
C1-H18   1.081
C1-H19   1.081
C3-H20   1.084
C4-H21   1.085
C6-H22   1.081
C7-H23   1.079
C12-H24  1.078
C13-H25  1.081
C14-H26  1.093
C14-H27  1.090
C16-H28  1.091
C16-H29  1.091
C16-H30  1.085

angle      value (degrees)
C1-C2-C3   118.1
C1-C2-C14  119.8
C3-C2-C14  122.1
C2-C3-C4   130.9
C3-C4-C5   129.1
C4-C5-C6   121.2
C4-C5-C13  119.9
C6-C5-C13  118.9
C5-C6-C7   121.0
C6-C7-C8   118.4
C7-C8-N9   118.8
C7-C8-C12  122.2
N9-C8-C12  118.9
C8-N9-O10  117.6